# Conformers (calculated, isolated molecules, atoms numbered as in the SMILES, hydrogens last, from a machine-learned potential, ±0.004 eV)

## O=C(O)C[C@H](c1ccccc1)[N+](=O)[O-]

conformer: shape | energy above the lowest (eV)
- 1: O1-C2-O3-H15 0°; O1-C2-C4-C5 14°; C2-C4-C5-C6 -178°; C4-C5-C6-C7 121°; C4-C5-N12-O13 27° | 0.000
- 2: O1-C2-O3-H15 -1°; O1-C2-C4-C5 -18°; C2-C4-C5-C6 -72°; C4-C5-C6-C7 -62°; C4-C5-N12-O13 -147° | 0.029
- 3: O1-C2-O3-H15 2°; O1-C2-C4-C5 -159°; C2-C4-C5-C6 176°; C4-C5-C6-C7 -60°; C4-C5-N12-O13 26° | 0.053
- 4: O1-C2-O3-H15 -1°; O1-C2-C4-C5 133°; C2-C4-C5-C6 -59°; C4-C5-C6-C7 -47°; C4-C5-N12-O13 -140° | 0.077

## NC(=O)[C@H](C=O)C[SiH3]

- 1: H9-N1-C2-O3 -12°; N1-C2-C4-C5 -63°; C2-C4-C5-O6 66°; C2-C4-C7-Si8 -75°; hydrogen bond N1-H···O6 2.24 Å | 0.000
- 2: H9-N1-C2-O3 -166°; N1-C2-C4-C5 -56°; C2-C4-C5-O6 65°; C2-C4-C7-Si8 -166°; hydrogen bond N1-H···O6 2.17 Å | 0.010
- 3: H9-N1-C2-O3 -7°; N1-C2-C4-C5 -29°; C2-C4-C5-O6 22°; C2-C4-C7-Si8 69°; hydrogen bond N1-H···O6 1.96 Å | 0.029
- 4: H9-N1-C2-O3 4°; N1-C2-C4-C5 11°; C2-C4-C5-O6 -5°; C2-C4-C7-Si8 62°; hydrogen bond N1-H···O6 1.95 Å | 0.034

## CP(C)[C@H]1CC[C@H](S(N)(=O)=O)NC1

- 1: C1-P2-C4-C5 66°; C6-C7-S8-N9 -61°; C7-S8-N9-H26 75°; P2 on C4 equatorial; S8 on C7 equatorial | 0.000
- 2: C1-P2-C4-C5 170°; C6-C7-S8-N9 175°; C7-S8-N9-H26 -75°; P2 on C4 equatorial; S8 on C7 equatorial | 0.005
- 3: C1-P2-C4-C5 68°; C6-C7-S8-N9 -55°; C7-S8-N9-H26 -102°; P2 on C4 equatorial; S8 on C7 equatorial | 0.020
- 4: C1-P2-C4-C5 58°; C6-C7-S8-N9 -56°; C7-S8-N9-H26 -99°; P2 on C4 equatorial; S8 on C7 equatorial | 0.061
- 5: C1-P2-C4-C5 84°; C6-C7-S8-N9 71°; C7-S8-N9-H26 -124°; P2 on C4 axial; S8 on C7 axial | 0.070